## Conformers, computed (gas phase, atoms numbered as in the SMILES, hydrogens last, machine-learned potential, ±0.1 kcal/mol)

### C[S@@](=O)/C=C\C=C/[S@@](C)=O

conformer  shape                                                   relative energy (kcal/mol)
1          C1-S2-C4-C5 -123°; C4-C5-C6-C7 178°; C6-C7-S8-C9 -125°  0.00
2          C1-S2-C4-C5 120°; C4-C5-C6-C7 -178°; C6-C7-S8-C9 -120°  0.72
3          C1-S2-C4-C5 112°; C4-C5-C6-C7 -172°; C6-C7-S8-C9 112°   1.59

### C[S@@](=O)/C=C\C=C\[S@@](C)=O

conformer  shape                                                  relative energy (kcal/mol)
1          C1-S2-C4-C5 99°; C4-C5-C6-C7 -173°; C6-C7-S8-C9 -119°  0.00
2          C1-S2-C4-C5 -126°; C4-C5-C6-C7 177°; C6-C7-S8-C9 115°  0.96
3          C1-S2-C4-C5 -122°; C4-C5-C6-C7 174°; C6-C7-S8-C9 111°  0.98
4          C1-S2-C4-C5 117°; C4-C5-C6-C7 -179°; C6-C7-S8-C9 118°  1.40

### C[S@@](=O)/C=C/C=C/[SiH3]

conformer  shape                                 relative energy (kcal/mol)
1          C1-S2-C4-C5 -118°; C4-C5-C6-C7 -179°  0.00
2          C1-S2-C4-C5 121°; C4-C5-C6-C7 179°    1.67
3          C1-S2-C4-C5 -118°; C4-C5-C6-C7 31°    2.70
4          C1-S2-C4-C5 118°; C4-C5-C6-C7 28°     4.43
5          C1-S2-C4-C5 122°; C4-C5-C6-C7 -30°    4.46

### C[S@@](=O)/C=C\C=C\[SiH3]

conformer  shape                                relative energy (kcal/mol)
1          C1-S2-C4-C5 -123°; C4-C5-C6-C7 179°  0.00
2          C1-S2-C4-C5 -121°; C4-C5-C6-C7 178°  0.00
3          C1-S2-C4-C5 112°; C4-C5-C6-C7 -176°  0.04
4          C1-S2-C4-C5 112°; C4-C5-C6-C7 -35°   3.04